Isomers (calculated, isolated molecules, 298.15 K):

C4H8N2OS (±1.5 kJ/mol)

isomer: ΔH relative to the lowest isomer listed (kJ/mol)
ONC(=S)NC1CC1: 299
O/N=C/[C@@H]1CSCN1: 266
O/N=C/[C@@H]1NCCS1: 264
C=C(C)NC(=S)NO: 255
C[S@@](=O)[C@@H](C#N)CN: 190
C[S@@](=O)C[C@H](N)C#N: 189
C1N[C@@H]2CSO[C@@H]2N1: 188
CO[C@@](N)(C#N)CS: 154
NC/C=N/C(=O)CS: 135
CS[C@@H]1CN1C(N)=O: 133
CSC[C@@](N)(O)C#N: 113
CNC(=S)NC(C)=O: 0

C17H32N4O2 (±1.4 kJ/mol)

OC[C@@H]1CN[C@@H]2NCNC[C@@H](CO[C@@H]3C[C@@H]4CCCN[C@H]4C3)[C@@H]12: 18
OC[C@@H]1CN[C@@H]2NCNC[C@@H](CO[C@H]3C[C@H]4CCCN[C@H]4C3)[C@H]12: 13
OC[C@@H]1CN[C@@H]2NCNC[C@@H](CO[C@H]3C[C@H]4CCCN[C@H]4C3)[C@@H]12: 6
OC[C@@H]1CN[C@@H]2NCNC[C@@H](CO[C@H]3C[C@@H]4CCCN[C@@H]4C3)[C@@H]12: 0

C13H16N6O4S (±1.4 kJ/mol)

COCON(C/N=N\c1ncccn1)c1cccc(S(N)(=O)=O)c1: 41
COCON(C/N=N/c1ncccn1)c1cccc(S(N)(=O)=O)c1: 0

C16H18N2 (±1.2 kJ/mol)

Nc1ccc([C@@H]2CC[C@@H](c3ccncc3)C2)cc1: 0
Nc1ccc([C@@H]2CC[C@H](c3ccncc3)C2)cc1: 0

C12H16O2 (±1 kJ/mol)

COC[C@@H]1C[C@@H]1c1ccc(OC)cc1: 0
COC[C@@H]1C[C@H]1c1ccc(OC)cc1: 0

C9H9BrO2 (±2 kJ/mol)

C=C(CO/C=C\Br)c1ccco1: 9
C=C(Br)CO/C=C\c1ccco1: 0

C14H12O4 (±1.2 kJ/mol)

O=C(/C=C\c1ccco1)OCOc1ccccc1: 13
O=C(/C=C/c1ccco1)OCOc1ccccc1: 0

C10H11FO3S (±3 kJ/mol)

CS(=O)(=O)[C@@H](O)/C=C/c1ccc(F)cc1: 47
C[S@@](=O)CC(=O)[C@H](O)c1ccc(F)cc1: 46
CS(=O)(=O)C[C@@H](C=O)c1ccc(F)cc1: 19
CS(=O)(=O)/C=C(\O)Cc1ccc(F)cc1: 15
CS(=O)(=O)CC(=O)Cc1ccc(F)cc1: 0